Computed deprotonation enthalpies of CSN1CC(C(=O)O)CC1=O (gas phase, 298.15 K, from a machine-learned potential, ±2 kJ/mol):

{"ion_formed": "CSN1CC(C(=O)[O-])CC1=O", "atom": "O", "deprotonation_enthalpy_kj_per_mol": 1393.8}
{"ion_formed": "CSN1CC(C(=O)O)[CH-]C1=O", "atom": "C", "deprotonation_enthalpy_kj_per_mol": 1481.3}
{"ion_formed": "CSN1C[C-](C(=O)O)CC1=O", "atom": "C", "deprotonation_enthalpy_kj_per_mol": 1486.5}